Calculated conformers of CN(c1cc(P(C)C)sn1)c1ccncc1C#Cc1nnsn1 (gas phase, atoms numbered as in the SMILES, hydrogens last, from a machine-learned potential, ±0.004 eV):

conformer	shape	energy above the lowest (eV)
1	C1-N2-C3-C4 167°; C4-C5-P6-C7 58°; C1-N2-C11-C12 -64°	0.000
2	C1-N2-C3-C4 -137°; C4-C5-P6-C7 -148°; C1-N2-C11-C12 22°	0.026
3	C1-N2-C3-C4 170°; C4-C5-P6-C7 161°; C1-N2-C11-C12 -66°	0.035
4	C1-N2-C3-C4 156°; C4-C5-P6-C7 -72°; C1-N2-C11-C12 -42°	0.054